Electron affinities of radicals (computed, gas phase, 298.15 K, machine-learned potential, ±1.8 kJ/mol):

radical	anion	electron affinity (kJ/mol)
COC(=O)[C](O)Br	COC(=O)[C-](O)Br	146
CCC([O])CC	CCC([O-])CC	193